## Conformers of CC(C)(C)[C@@H]1CN[C@](S)(CCCc2nnsn2)C1 (computed, gas phase, atoms numbered as in the SMILES, hydrogens last, machine-learned potential, ±0.1 kcal/mol)

| conformer | shape | energy above the lowest (kcal/mol) |
| --- | --- | --- |
| 1 | C1-C2-C5-C6 -64°; N7-C8-S9-H32 70°; N7-C8-C10-C11 61°; C8-C10-C11-C12 180°; C10-C11-C12-C13 -62° | 0.00 |
| 2 | C1-C2-C5-C6 177°; N7-C8-S9-H32 164°; N7-C8-C10-C11 64°; C8-C10-C11-C12 -67°; C10-C11-C12-C13 -62°; hydrogen bond N7-H···N14 2.25 Å | 0.22 |
| 3 | C1-C2-C5-C6 177°; N7-C8-S9-H32 70°; N7-C8-C10-C11 63°; C8-C10-C11-C12 -176°; C10-C11-C12-C13 -178° | 0.25 |
| 4 | C1-C2-C5-C6 56°; N7-C8-S9-H32 -50°; N7-C8-C10-C11 -174°; C8-C10-C11-C12 -176°; C10-C11-C12-C13 68° | 1.64 |